Enthalpies of isomers of C6H10O3, computed (isolated molecules, 298.15 K, ±0.19 kcal/mol):

isomer: ΔH relative to the lowest isomer listed (kcal/mol)
O=C/C=C/[C@@H](O)CCO: 0.0
O=C/C=C\[C@@H](O)CCO: 2.2